## Bond strengths, calculated (isolated molecules, 298.15 K, some bonds left out, from a machine-learned potential, ±1.8 kJ/mol)

### COC(=O)C(O)S

bond	radicals formed	bond dissociation enthalpy (kJ/mol)
O-H	COC(=O)C([O])S + [H]	447.4
C-O	C[O] + O=[C]C(O)S	424.9
C-H	[CH2]OC(=O)C(O)S + [H]	418.9
S-H	COC(=O)C(O)[S] + [H]	369.9
C-C	CO[C]=O + O[CH]S	357.5
C-H	COC(=O)[C](O)S + [H]	344.8
C-O	COC(=O)[CH]S + [OH]	335.6
C-S	COC(=O)[CH]O + [SH]	247.3

### COC(O)S

bond	radicals formed	bond dissociation enthalpy (kJ/mol)
C-H	[CH2]OC(O)S + [H]	409.6
C-O	CO[CH]S + [OH]	400.0
C-H	CO[C](O)S + [H]	392.4
S-H	COC(O)[S] + [H]	374.4
C-O	C[O] + O[CH]S	358.1
C-S	CO[CH]O + [SH]	303.0

### C[Si](C)(C)C(O)S

bond	radicals formed	bond dissociation enthalpy (kJ/mol)
C-H	[CH2][Si](C)(C)C(O)S + [H]	422.9
O-H	C[Si](C)(C)C([O])S + [H]	394.5
C-Si	[CH3] + C[Si](C)C(O)S	389.5
C-H	C[Si](C)(C)[C](O)S + [H]	366.6
S-H	C[Si](C)(C)C(O)[S] + [H]	348.4
C-O	C[Si](C)(C)[CH]S + [OH]	347.9
C-Si	C[Si](C)C + O[CH]S	344.3
C-S	C[Si](C)(C)[CH]O + [SH]	290.4